Conformers, computed (isolated molecules, atoms numbered as in the SMILES, hydrogens last, ±0.1 kcal/mol):

CC(=O)C/C=C(\Oc1ccccc1)C1CC1

{"conformer": "1", "shape": "C1-C2-C4-C5 162°; C2-C4-C5-C6 -108°; C5-C6-O7-C8 72°; C6-O7-C8-C9 7°; C5-C6-C14-C15 -94°", "relative_energy_kcal_per_mol": 0.00}
{"conformer": "2", "shape": "C1-C2-C4-C5 -172°; C2-C4-C5-C6 110°; C5-C6-O7-C8 -95°; C6-O7-C8-C9 15°; C5-C6-C14-C15 -95°", "relative_energy_kcal_per_mol": 0.47}
{"conformer": "3", "shape": "C1-C2-C4-C5 -170°; C2-C4-C5-C6 -108°; C5-C6-O7-C8 109°; C6-O7-C8-C9 -29°; C5-C6-C14-C15 26°", "relative_energy_kcal_per_mol": 0.60}
{"conformer": "4", "shape": "C1-C2-C4-C5 176°; C2-C4-C5-C6 -118°; C5-C6-O7-C8 -117°; C6-O7-C8-C9 21°; C5-C6-C14-C15 -91°", "relative_energy_kcal_per_mol": 1.03}
{"conformer": "5", "shape": "C1-C2-C4-C5 81°; C2-C4-C5-C6 -102°; C5-C6-O7-C8 -128°; C6-O7-C8-C9 -154°; C5-C6-C14-C15 -12°", "relative_energy_kcal_per_mol": 1.15}

CC(=O)C/C=C(/c1ccc(C)cc1)C1CC1

{"conformer": "1", "shape": "C1-C2-C4-C5 -77°; C2-C4-C5-C6 108°; C5-C6-C7-C8 -34°; C5-C6-C14-C15 136°", "relative_energy_kcal_per_mol": 0.00}
{"conformer": "2", "shape": "C1-C2-C4-C5 72°; C2-C4-C5-C6 -106°; C5-C6-C7-C8 -145°; C5-C6-C14-C15 -66°", "relative_energy_kcal_per_mol": 0.01}
{"conformer": "3", "shape": "C1-C2-C4-C5 -172°; C2-C4-C5-C6 128°; C5-C6-C7-C8 -145°; C5-C6-C14-C15 -64°", "relative_energy_kcal_per_mol": 0.03}
{"conformer": "4", "shape": "C1-C2-C4-C5 169°; C2-C4-C5-C6 -130°; C5-C6-C7-C8 144°; C5-C6-C14-C15 137°", "relative_energy_kcal_per_mol": 0.07}
{"conformer": "5", "shape": "C1-C2-C4-C5 -71°; C2-C4-C5-C6 -83°; C5-C6-C7-C8 -141°; C5-C6-C14-C15 -75°", "relative_energy_kcal_per_mol": 0.20}

CC(=O)C/C=C(/c1ccc(Cl)cc1)C1CC1

{"conformer": "1", "shape": "C1-C2-C4-C5 -171°; C2-C4-C5-C6 118°; C5-C6-C7-C8 -146°; C5-C6-C14-C15 -63°", "relative_energy_kcal_per_mol": 0.00}
{"conformer": "2", "shape": "C1-C2-C4-C5 -72°; C2-C4-C5-C6 105°; C5-C6-C7-C8 145°; C5-C6-C14-C15 137°", "relative_energy_kcal_per_mol": 0.31}
{"conformer": "3", "shape": "C1-C2-C4-C5 63°; C2-C4-C5-C6 81°; C5-C6-C7-C8 -38°; C5-C6-C14-C15 146°", "relative_energy_kcal_per_mol": 0.47}
{"conformer": "4", "shape": "C1-C2-C4-C5 -52°; C2-C4-C5-C6 -74°; C5-C6-C7-C8 -143°; C5-C6-C14-C15 -72°", "relative_energy_kcal_per_mol": 0.62}
{"conformer": "5", "shape": "C1-C2-C4-C5 -178°; C2-C4-C5-C6 -140°; C5-C6-C7-C8 -28°; C5-C6-C14-C15 -33°", "relative_energy_kcal_per_mol": 1.37}

CC(=O)N/C(=C/C#N)C1CC1

{"conformer": "1", "shape": "C1-C2-N4-C5 -177°; C2-N4-C5-C6 1°; N4-C5-C9-C10 -131°", "relative_energy_kcal_per_mol": 0.00}
{"conformer": "2", "shape": "C1-C2-N4-C5 -179°; C2-N4-C5-C6 -1°; N4-C5-C9-C10 144°", "relative_energy_kcal_per_mol": 1.90}
{"conformer": "3", "shape": "C1-C2-N4-C5 178°; C2-N4-C5-C6 159°; N4-C5-C9-C10 -65°", "relative_energy_kcal_per_mol": 3.49}
{"conformer": "4", "shape": "C1-C2-N4-C5 4°; C2-N4-C5-C6 24°; N4-C5-C9-C10 -136°", "relative_energy_kcal_per_mol": 3.59}
{"conformer": "5", "shape": "C1-C2-N4-C5 0°; C2-N4-C5-C6 148°; N4-C5-C9-C10 -52°", "relative_energy_kcal_per_mol": 5.15}

CC(=O)N/C(=C/C(N)=O)C1CC1

{"conformer": "1", "shape": "C1-C2-N4-C5 -178°; C2-N4-C5-C6 -3°; C5-C6-C7-N8 -171°; C6-C7-N8-H18 173°; N4-C5-C10-C11 -109°", "relative_energy_kcal_per_mol": 0.00}
{"conformer": "2", "shape": "C1-C2-N4-C5 6°; C2-N4-C5-C6 41°; C5-C6-C7-N8 -176°; C6-C7-N8-H18 172°; N4-C5-C10-C11 -22°", "relative_energy_kcal_per_mol": 1.99}
{"conformer": "3", "shape": "C1-C2-N4-C5 -177°; C2-N4-C5-C6 -13°; C5-C6-C7-N8 -60°; C6-C7-N8-H18 -171°; N4-C5-C10-C11 66°", "relative_energy_kcal_per_mol": 2.58}
{"conformer": "4", "shape": "C1-C2-N4-C5 -177°; C2-N4-C5-C6 149°; C5-C6-C7-N8 39°; C6-C7-N8-H18 -15°; N4-C5-C10-C11 -128°", "relative_energy_kcal_per_mol": 3.80}
{"conformer": "5", "shape": "C1-C2-N4-C5 -177°; C2-N4-C5-C6 150°; C5-C6-C7-N8 -163°; C6-C7-N8-H18 21°; N4-C5-C10-C11 -122°", "relative_energy_kcal_per_mol": 4.86}

CC(=O)N/C(=C\C(N)=O)C1CC1

{"conformer": "1", "shape": "C1-C2-N4-C5 178°; C2-N4-C5-C6 176°; C5-C6-C7-N8 -179°; C6-C7-N8-H18 10°; N4-C5-C10-C11 -154°; hydrogen bond N4-H···O9 1.81 Å", "relative_energy_kcal_per_mol": 0.00}
{"conformer": "2", "shape": "C1-C2-N4-C5 -179°; C2-N4-C5-C6 -180°; C5-C6-C7-N8 -180°; C6-C7-N8-H18 -8°; N4-C5-C10-C11 -39°; hydrogen bond N4-H···O9 1.75 Å", "relative_energy_kcal_per_mol": 3.32}
{"conformer": "3", "shape": "C1-C2-N4-C5 -2°; C2-N4-C5-C6 176°; C5-C6-C7-N8 -179°; C6-C7-N8-H18 -179°; N4-C5-C10-C11 -83°; hydrogen bond N4-H···O9 1.83 Å", "relative_energy_kcal_per_mol": 5.55}